## Bond lengths and angles (calculated, isolated molecules, atoms numbered as in the SMILES, hydrogens last)

### COC(O)(OC)[C@H]1CCCCN1

| bond | length (Å) |
| --- | --- |
| C1-O2 | 1.423 |
| O2-C3 | 1.390 |
| C3-O4 | 1.394 |
| C3-O5 | 1.393 |
| O5-C6 | 1.418 |
| C3-C7 | 1.530 |
| C7-C8 | 1.521 |
| C8-C9 | 1.527 |
| C9-C10 | 1.526 |
| C10-C11 | 1.526 |
| C11-N12 | 1.463 |
| N12-C7 | 1.465 |

| angle | value (degrees) |
| --- | --- |
| C1-O2-C3 | 114.6 |
| O2-C3-O4 | 112.1 |
| O2-C3-O5 | 107.1 |
| O2-C3-C7 | 106.1 |
| O4-C3-O5 | 109.0 |
| O4-C3-C7 | 109.6 |
| O5-C3-C7 | 113.0 |
| C3-O5-C6 | 116.0 |
| C3-C7-C8 | 114.1 |
| C3-C7-N12 | 107.0 |
| C8-C7-N12 | 113.4 |
| C7-C8-C9 | 109.4 |
| C8-C9-C10 | 110.6 |
| C9-C10-C11 | 110.7 |

### O=P(O)(O)O/C=C/B(O)O

| bond | length (Å) |
| --- | --- |
| O1=P2 | 1.454 |
| P2-O3 | 1.574 |
| P2-O4 | 1.575 |
| P2-O5 | 1.581 |
| O5-C6 | 1.383 |
| C6=C7 | 1.330 |
| C7-B8 | 1.547 |
| B8-O9 | 1.367 |
| B8-O10 | 1.369 |

| angle | value (degrees) |
| --- | --- |
| O1-P2-O3 | 116.3 |
| O1-P2-O4 | 115.9 |
| O1-P2-O5 | 116.2 |
| O3-P2-O4 | 102.6 |
| O3-P2-O5 | 101.7 |
| O4-P2-O5 | 101.9 |
| P2-O5-C6 | 119.9 |
| O5-C6-C7 | 120.8 |
| C6-C7-B8 | 120.5 |
| C7-B8-O9 | 117.4 |
| C7-B8-O10 | 118.5 |
| O9-B8-O10 | 124.0 |

### O=P(O)(O)O/C=C\B(O)O

| bond | length (Å) |
| --- | --- |
| O1=P2 | 1.457 |
| P2-O3 | 1.566 |
| P2-O4 | 1.582 |
| P2-O5 | 1.571 |
| O5-C6 | 1.406 |
| C6=C7 | 1.327 |
| C7-B8 | 1.575 |
| B8-O9 | 1.365 |
| B8-O10 | 1.348 |

| angle | value (degrees) |
| --- | --- |
| O1-P2-O3 | 112.8 |
| O1-P2-O4 | 113.5 |
| O1-P2-O5 | 117.3 |
| O3-P2-O4 | 107.1 |
| O3-P2-O5 | 101.8 |
| O4-P2-O5 | 103.1 |
| P2-O5-C6 | 119.8 |
| O5-C6-C7 | 122.8 |
| C6-C7-B8 | 129.0 |
| C7-B8-O9 | 114.8 |
| C7-B8-O10 | 126.1 |
| O9-B8-O10 | 119.1 |

### CO[C@H]1CCC=C1c1ccccc1

| bond | length (Å) |
| --- | --- |
| C1-O2 | 1.412 |
| O2-C3 | 1.427 |
| C3-C4 | 1.538 |
| C4-C5 | 1.537 |
| C5-C6 | 1.501 |
| C6=C7 | 1.341 |
| C7-C8 | 1.469 |
| C8:C9 | 1.401 |
| C9:C10 | 1.387 |
| C10:C11 | 1.393 |
| C11:C12 | 1.389 |
| C12:C13 | 1.391 |
| C7-C3 | 1.516 |
| C13:C8 | 1.399 |

| angle | value (degrees) |
| --- | --- |
| C1-O2-C3 | 114.7 |
| O2-C3-C4 | 114.0 |
| O2-C3-C7 | 113.2 |
| C4-C3-C7 | 103.6 |
| C3-C4-C5 | 106.4 |
| C4-C5-C6 | 103.1 |
| C5-C6-C7 | 113.1 |
| C6-C7-C8 | 127.3 |
| C6-C7-C3 | 110.5 |
| C8-C7-C3 | 122.2 |
| C7-C8-C9 | 121.2 |
| C7-C8-C13 | 120.4 |
| C9-C8-C13 | 118.3 |
| C8-C9-C10 | 120.9 |

### CC[C@H]1CCNC(=O)C1

| bond | length (Å) |
| --- | --- |
| C1-C2 | 1.522 |
| C2-C3 | 1.525 |
| C3-C4 | 1.522 |
| C4-C5 | 1.516 |
| C5-N6 | 1.453 |
| N6-C7 | 1.362 |
| C7=O8 | 1.219 |
| C7-C9 | 1.514 |
| C9-C3 | 1.526 |

| angle | value (degrees) |
| --- | --- |
| C1-C2-C3 | 114.0 |
| C2-C3-C4 | 111.5 |
| C2-C3-C9 | 112.0 |
| C4-C3-C9 | 108.4 |
| C3-C4-C5 | 110.5 |
| C4-C5-N6 | 110.7 |
| C5-N6-C7 | 126.2 |
| N6-C7-O8 | 121.4 |
| N6-C7-C9 | 117.0 |
| O8-C7-C9 | 121.5 |
| C7-C9-C3 | 115.2 |

### C/C=C\C(F)F

| bond | length (Å) |
| --- | --- |
| C1-C2 | 1.495 |
| C2=C3 | 1.333 |
| C3-C4 | 1.484 |
| C4-F5 | 1.364 |
| C4-F6 | 1.364 |

| angle | value (degrees) |
| --- | --- |
| C1-C2-C3 | 128.0 |
| C2-C3-C4 | 125.5 |
| C3-C4-F5 | 109.8 |
| C3-C4-F6 | 109.9 |
| F5-C4-F6 | 106.2 |